Computed conformers (gas phase, atoms numbered as in the SMILES, hydrogens last, machine-learned potential, ±0.4 kJ/mol)

FC(F)/C=C/CS:

| conformer | shape | energy above the lowest (kJ/mol) |
| --- | --- | --- |
| 1 | F1-C2-C4-C5 -121°; C4-C5-C6-S7 -118°; C5-C6-S7-H13 59° | 0.00 |
| 2 | F1-C2-C4-C5 5°; C4-C5-C6-S7 117°; C5-C6-S7-H13 -58° | 3.34 |
| 3 | F1-C2-C4-C5 -122°; C4-C5-C6-S7 -115°; C5-C6-S7-H13 -68° | 4.93 |
| 4 | F1-C2-C4-C5 126°; C4-C5-C6-S7 2°; C5-C6-S7-H13 66° | 5.51 |
| 5 | F1-C2-C4-C5 -119°; C4-C5-C6-S7 116°; C5-C6-S7-H13 160° | 5.94 |

FC(F)/C=C\CS:

| conformer | shape | energy above the lowest (kJ/mol) |
| --- | --- | --- |
| 1 | F1-C2-C4-C5 66°; C4-C5-C6-S7 -109°; C5-C6-S7-H13 63° | 0.00 |
| 2 | F1-C2-C4-C5 134°; C4-C5-C6-S7 -105°; C5-C6-S7-H13 -162° | 3.66 |
| 3 | F1-C2-C4-C5 113°; C4-C5-C6-S7 113°; C5-C6-S7-H13 63° | 3.84 |

F/C=C/CC(F)(F)F:

| conformer | shape | energy above the lowest (kJ/mol) |
| --- | --- | --- |
| 1 | C2-C3-C4-C5 -117°; C3-C4-C5-F6 -58° | 0.00 |
| 2 | C2-C3-C4-C5 -1°; C3-C4-C5-F6 180° | 7.29 |

F/C=C\CC(F)(F)F:

| conformer | shape | energy above the lowest (kJ/mol) |
| --- | --- | --- |
| 1 | C2-C3-C4-C5 -121°; C3-C4-C5-F6 -179° | 0.00 |
| 2 | C2-C3-C4-C5 0°; C3-C4-C5-F6 -62° | 16.79 |